Distorted molecules, calculated positions (Å) and forces (eV/Å, ±0.009). Atoms in the order of the SMILES, hydrogens last

## O=[N+]([O-])c1ccc(CO[SiH2]c2ccccc2)cc1

Energy above the relaxed shape: 9.440 eV

Positions:
O1 -3.663 2.164 -0.056
N2 -2.518 2.697 -0.674
O3 -2.453 3.586 -1.334
C4 -1.301 2.096 0.118
C5 -0.061 2.550 -0.355
C6 1.029 2.156 0.199
C7 1.158 0.988 1.121
C8 2.183 0.399 1.556
O9 2.987 -0.157 0.478
Si10 2.545 -1.672 -0.056
C11 0.756 -1.632 -0.696
C12 0.383 -0.898 -1.541
C13 -0.998 -0.926 -1.833
C14 -1.906 -1.789 -1.235
C15 -1.457 -2.590 -0.232
C16 -0.013 -2.585 0.134
C17 -0.256 0.681 1.572
C18 -1.547 1.135 1.093
H19 -0.102 3.512 -1.179
H20 2.026 2.428 -0.152
H21 2.077 -0.449 2.510
H22 2.953 1.118 2.109
H23 2.828 -2.693 0.950
H24 3.457 -1.878 -1.151
H25 1.003 -0.311 -2.055
H26 -1.518 -0.315 -2.686
H27 -2.936 -1.735 -1.411
H28 -2.234 -3.323 0.279
H29 0.306 -3.238 0.773
H30 -0.314 -0.213 2.265
H31 -2.332 0.940 1.373

Forces:
O1 3.252 1.991 -3.082
N2 -3.105 -8.708 10.259
O3 0.278 6.183 -5.571
C4 -1.634 0.408 -1.985
C5 -4.732 4.500 -3.309
C6 7.074 -4.194 2.438
C7 -16.607 7.682 -3.921
C8 12.353 -5.803 7.117
O9 -0.444 -0.441 0.521
Si10 -0.061 0.969 -0.755
C11 6.916 -12.075 14.526
C12 -8.562 6.745 -9.098
C13 -2.459 1.458 -3.068
C14 1.550 1.306 0.190
C15 1.930 -3.130 3.213
C16 -6.034 5.119 -6.724
C17 1.288 -2.518 0.667
C18 18.122 5.138 -5.936
H19 0.213 -3.074 2.402
H20 -0.345 0.649 -0.162
H21 -0.355 2.041 -2.785
H22 -1.448 -1.069 -1.099
H23 -0.323 -0.157 0.348
H24 0.476 -0.158 -0.559
H25 2.144 2.523 -2.071
H26 1.569 -0.753 1.595
H27 -1.161 0.077 -0.671
H28 1.884 1.550 -0.892
H29 2.289 -3.316 3.664
H30 0.131 1.154 -0.543
H31 -14.201 -4.098 5.293

## CC(=O)NC[C@H](C)OC(=O)C[C@H]1CO1

Energy above the relaxed shape: 0.270 eV

Positions:
C1 -1.132 0.624 -3.124
C2 0.083 -0.132 -2.646
O3 0.628 -0.981 -3.333
N4 0.526 0.212 -1.411
C5 1.685 -0.405 -0.811
C6 1.317 -1.478 0.207
C7 0.593 -2.659 -0.389
O8 0.401 -0.891 1.169
C9 0.921 -0.041 2.063
O10 2.098 0.135 2.240
C11 -0.175 0.695 2.801
C12 -1.324 1.017 1.887
C13 -1.854 2.373 1.774
O14 -0.893 1.792 0.666
H15 -1.563 1.262 -2.356
H16 -1.875 -0.092 -3.467
H17 -0.841 1.235 -3.976
H18 -0.001 0.880 -0.872
H19 2.269 -0.860 -1.609
H20 2.287 0.359 -0.322
H21 2.217 -1.786 0.739
H22 -0.312 -2.333 -0.899
H23 0.323 -3.369 0.391
H24 1.231 -3.152 -1.118
H25 -0.520 0.072 3.628
H26 0.267 1.599 3.214
H27 -1.971 0.191 1.623
H28 -1.421 3.161 2.377
H29 -2.876 2.522 1.451

Forces:
C1 0.010 0.005 -0.037
C2 -0.001 0.029 0.072
O3 0.024 -0.050 -0.046
N4 0.043 -0.042 -0.064
C5 -0.015 0.012 -0.022
C6 0.009 0.008 0.018
C7 -0.021 -0.009 0.012
O8 0.007 -0.010 0.050
C9 -0.026 -0.033 -0.105
O10 -0.001 0.010 0.040
C11 -0.046 0.019 0.069
C12 0.536 0.650 -1.239
C13 1.171 -0.931 -1.179
O14 -1.980 0.388 2.864
H15 -0.005 0.008 0.023
H16 0.001 -0.003 0.001
H17 -0.008 -0.005 0.003
H18 -0.012 -0.007 0.009
H19 0.001 -0.001 0.005
H20 -0.006 0.002 -0.008
H21 -0.013 0.004 -0.010
H22 0.003 0.003 0.000
H23 0.006 0.005 -0.011
H24 0.007 0.005 -0.001
H25 0.010 0.007 -0.005
H26 -0.006 -0.011 -0.009
H27 0.000 0.006 0.008
H28 0.159 -0.028 -0.224
H29 0.151 -0.031 -0.214